## Calculated electron affinities of radicals (gas phase, 298.15 K, ±2 kJ/mol)

radical: anion, electron affinity (kJ/mol)
[CH2]C(=O)NC=CC(C=O)C(F)F: [CH2-]C(=O)NC=CC(C=O)C(F)F, 211.2
CC(=O)[N]C=CC(C=O)C(F)F: CC(=O)[N-]C=CC(C=O)C(F)F, 281.0
CC(=O)NC=C[C](C=O)C(F)F: CC(=O)NC=C[C-](C=O)C(F)F, 255.5
CN(C)C1CCCCC1[S]: CN(C)C1CCCCC1[S-], 205.1
[C]#CCC(N)C=O: [C-]#CCC(N)C=O, 321.3
C#CC[C](N)C=O: C#CC[C-](N)C=O, 124.4
C#CCC([NH])C=O: C#CCC([NH-])C=O, 163.3
[O]B(O)C=C(c1ccccc1)C1CC1: [O-]B(O)C=C(c1ccccc1)C1CC1, 314.2